A relaxed molecule, calculated positions (Å). Atoms in the order of the SMILES, hydrogens last

atom x y z
N1 1.772 -3.477 -0.952
C2 1.626 -2.126 -1.023
O3 1.365 -1.568 -2.079
C4 1.786 -1.432 0.275
C5 1.823 -0.101 0.432
C6 1.773 0.912 -0.630
C7 2.140 2.342 -0.274
C8 0.723 1.999 -0.522
O9 -0.113 2.026 0.594
C10 -1.201 1.192 0.553
C11 -2.114 1.345 1.594
C12 -3.240 0.539 1.647
C13 -3.465 -0.421 0.663
C14 -2.548 -0.566 -0.369
C15 -1.410 0.236 -0.437
H16 1.670 -4.010 -1.795
H17 2.000 -3.943 -0.097
H18 1.849 -2.054 1.159
H19 1.887 0.277 1.446
H20 1.974 0.566 -1.630
H21 2.666 2.931 -1.009
H22 2.406 2.528 0.757
H23 0.246 2.315 -1.441
H24 -1.923 2.098 2.346
H25 -3.946 0.663 2.456
H26 -4.344 -1.049 0.704
H27 -2.707 -1.311 -1.135
H28 -0.694 0.087 -1.232

SMILES: NC(=O)/C=C\[C@@H]1C[C@@H]1Oc1ccccc1